**Calculated reaction energies (isolated molecules, 298.15 K, from a machine-learned potential, ±3 kJ/mol)**

reaction	type	reaction enthalpy (kJ/mol)	Gibbs energy of reaction (kJ/mol)
O=C(O)OCc1cccs1 + O = O=C(O)O + OCc1cccs1	hydrolysis of the C(=O)-O bond	15.9	10.0
O=C(O)OCc1cccs1 + CN = CNC(=O)OCc1cccs1 + O	condensation of the acid with methylamine	-38.3	-36.9